Computed tautomers (isolated molecules, 298.15 K, machine-learned potential, ±0.6 kcal/mol)

tautomer A: tautomer B, ΔH (A to B) (kcal/mol), ΔG (A to B) (kcal/mol)
- CCOC(=O)c1cc(N)cc2nnc(OC)nc12: CCOC(=O)c1cc(=N)cc2[nH]nc(OC)nc1-2, 22.0, 21.6
- CC(=O)Nc1cc(N)cc(C#N)n1: CC(O)=Nc1cc(N)cc(C#N)n1, 6.9, 7.7
- CC(=O)Nc1cc(N)cc(C#N)n1: C=C(O)N=c1cc(N)cc(C#N)[nH]1, 37.4, 38.0
- CC(=O)Nc1cc(N)cc(C#N)n1: C=C(O)Nc1cc(=N)cc(C#N)[nH]1, 46.9, 47.2
- CC(=O)Nc1cc(N)cc(C#N)n1: CC(O)=Nc1cc(=N)cc(C#N)[nH]1, 31.5, 31.9